# Computed interaction energies of Clc1cncs1 and N#Cc1ccccc1 (benzonitrile), S···C (gas phase, molecules kept rigid in the shapes that they have in contact, zero with the same shapes far apart, machine-learned potential, ±0.004 eV)

distance (Å): energy (eV)
3.31: -0.136
3.51: -0.234
3.71: -0.258
3.91: -0.245
4.11: -0.218
4.41: -0.171
4.71: -0.131
5.21: -0.081
5.71: -0.050
6.71: -0.023
7.71: -0.012
9.71: -0.004